Computed forces (±9 kJ/mol/nm), one bond to hydrogen stretched or pressed. Atoms in the order of the SMILES, hydrogens last

molecule,bond,relaxed length (nm),length (nm),"force on H, away from its neighbour (kJ/mol/nm)",energy above the relaxed shape (kJ/mol)
CC(C)/C=C/C=C\C=C\[C@H]1CO1,C6–H22,0.1084,0.1192,-2637,15.8
C=CO[C@H](/C=C\c1ccc(C(F)(F)F)cc1)CF,C17–H30,0.1090,0.1003,3572,14.3
C=C/C=C(\C(=O)C#N)c1ccc(C(F)(F)F)cc1,C10–H23,0.1082,0.0952,6434,36.8
C/C=C\[C@H](C=O)Cc1ccccc1,C3–H18,0.1085,0.1412,-4415,97.5